Electron affinities of radicals, computed (isolated molecules, 298.15 K, machine-learned potential, ±0.5 kcal/mol):

radical: anion | electron affinity (kcal/mol)
- [CH2]C(=O)OCSCSC: [CH2-]C(=O)OCSCSC | 53.5